A distorted molecule, computed positions (Å) and forces (eV/Å, ±0.009). Atoms in the order of the SMILES, hydrogens last

## C[Si](C)(C)/C=C\C=C/O

Energy above the relaxed shape: 0.991 eV

Positions:
C1 -1.543 -1.456 -0.522
Si2 -0.628 0.151 -1.021
C3 -1.689 1.150 -2.237
C4 1.030 -0.288 -1.884
C5 -0.276 1.236 0.432
C6 0.423 0.942 1.487
C7 1.084 -0.387 1.779
C8 1.804 -0.754 2.779
O9 2.065 0.086 3.925
H10 -0.926 -2.017 0.104
H11 -1.829 -1.947 -1.446
H12 -2.537 -1.178 -0.103
H13 -1.177 2.052 -2.439
H14 -1.975 0.566 -3.127
H15 -2.598 1.432 -1.798
H16 0.741 -0.892 -2.842
H17 1.476 0.544 -2.235
H18 1.710 -0.842 -1.340
H19 -0.731 2.202 0.391
H20 0.520 1.642 2.276
H21 1.045 -1.172 1.028
H22 2.326 -1.670 2.946
H23 1.565 0.900 3.772

Forces:
C1 -1.436 2.483 -1.395
Si2 0.154 -0.927 -0.819
C3 0.647 -1.801 0.115
C4 -4.147 -2.403 -1.643
C5 -1.268 0.105 -1.936
C6 1.877 -2.539 2.391
C7 -1.846 0.930 -3.484
C8 1.889 1.691 4.732
O9 -0.565 -0.897 -1.671
H10 0.534 -1.211 1.041
H11 0.403 -0.494 -0.141
H12 0.842 -0.245 0.338
H13 0.612 0.896 -0.771
H14 0.509 0.401 0.135
H15 -1.400 0.357 0.893
H16 0.521 0.820 1.638
H17 1.556 2.959 -1.063
H18 1.256 -1.202 1.235
H19 -0.128 0.661 0.114
H20 0.092 0.815 0.622
H21 -0.295 0.285 -0.216
H22 -0.060 -0.441 -0.308
H23 0.252 -0.244 0.193

Bond to hydrogen, length, relaxed length, force on H away from its neighbour:
C1–H10 1.043 1.090 1.592
C1–H11 1.085 1.092 0.237
C1–H12 1.114 1.091 -0.685
C3–H13 1.057 1.091 1.209
C3–H14 1.102 1.091 -0.454
C3–H15 1.048 1.092 1.684
C4–H16 1.169 1.091 -1.895
C4–H17 1.007 1.090 3.504
C4–H18 1.032 1.090 2.124
C5–H19 1.069 1.087 0.648
C6–H20 1.059 1.088 1.010
C7–H21 1.087 1.080 -0.046
C8–H22 1.067 1.079 0.301
O9–H23 0.967 0.961 -0.366